Calculated enthalpies of homolysis (gas phase, 298.15 K, ±0.5 kcal/mol):

**NCc1ccnnc1**

| bond | radicals formed | enthalpy of homolysis (kcal/mol) |
| --- | --- | --- |
| C-N | [NH2] + [CH2]c1ccnnc1 | 74.0 |
| C-C | [CH2]N + [c]1ccnnc1 | 94.9 |
| N-H | [NH]Cc1ccnnc1 + [H] | 100.1 |
| C-H | N[CH]c1ccnnc1 + [H] | 79.1 |
| C-H | NCc1[c]cnnc1 + [H] | 111.6 |
| C-H | NCc1c[c]nnc1 + [H] | 108.6 |
| C-H | NCc1[c]nncc1 + [H] | 107.8 |

**C=CC(=O)OCCCO**

| bond | radicals formed | enthalpy of homolysis (kcal/mol) |
| --- | --- | --- |
| C-C | [CH]=C + O=[C]OCCCO | 106.0 |
| C-O | C=C[C]=O + [O]CCCO | 102.3 |
| C-O | C=CC([O])=O + [CH2]CCO | 93.4 |
| C-C | [CH2]OC(=O)C=C + [CH2]CO | 92.6 |
| C-C | [CH2]COC(=O)C=C + [CH2]O | 90.7 |
| C-O | [CH2]CCOC(=O)C=C + [OH] | 97.5 |
| C-H | [CH]=CC(=O)OCCCO + [H] | 112.7 |
| C-H | C=[C]C(=O)OCCCO + [H] | 112.6 |
| C-H | C=CC(=O)O[CH]CCO + [H] | 101.0 |
| C-H | C=CC(=O)OC[CH]CO + [H] | 100.1 |
| C-H | C=CC(=O)OCC[CH]O + [H] | 96.9 |
| O-H | C=CC(=O)OCCC[O] + [H] | 107.8 |